Computed geometry and vibrations of CC[C@H](CN)c1ccc(C#N)cc1, C11H14N2 (isolated molecules, Å, at the energy minimum)

Frequencies (harmonic, cm-1): 36, 51, 91, 114, 126, 167, 169, 207, 257, 262, 292, 359, 408, 411, 433, 505, 521, 552, 579, 651, 668, 748, 793, 817, 849, 854, 860, 931, 955, 976, 991, 1020, 1040, 1067, 1102, 1114, 1133, 1154, 1174, 1200, 1223, 1235, 1271, 1285, 1319, 1334, 1341, 1379, 1397, 1418, 1426, 1448, 1495, 1507, 1512, 1517, 1546, 1610, 1657, 1659, 2280, 2971, 3028, 3038, 3042, 3067, 3076, 3112, 3120, 3181, 3187, 3207, 3208, 3501, 3588
Zero-point energy: 6.250 eV
Entropy at 298.15 K (vibrations below 60 cm^-1 counted as 60): 471.9 J/(mol K)
Rotational constants (GHz): 1.435, 0.445, 0.395

27
CC[C@H](CN)c1ccc(C#N)cc1
C -0.004 0.221 0.119
C -1.528 2.492 -0.480
H 2.340 -1.567 -2.637
H 1.726 -0.666 0.950
H 1.364 1.593 1.031
H -0.611 -1.790 3.368
C -1.219 0.107 -0.563
H -1.578 -0.868 -0.865
C 0.068 -1.896 1.441
H 1.506 -0.101 -2.130
C 1.209 -1.790 -0.802
H -0.821 -0.414 2.532
H 2.962 -0.620 -1.288
H 0.309 -2.152 -1.305
H -0.845 -2.274 0.961
C -1.979 1.227 -0.863
H 0.025 3.604 0.499
H 0.693 -2.761 1.666
C 0.429 1.491 0.497
N -2.947 4.589 -1.037
H -2.917 1.132 -1.391
C 0.814 -1.005 0.451
H 1.763 -2.676 -0.487
C -2.311 3.654 -0.788
C -0.320 2.624 0.203
N -0.178 -1.180 2.689
C 2.051 -0.974 -1.772